# Geometry and vibrations, calculated (gas phase, Å, at the energy minimum)

## COC(=O)C[C@@](O)(C#N)C1CCC1, C9H13NO3

Vibrational wavenumbers, cm⁻¹: 29, 66, 77, 97, 116, 143, 157, 174, 206, 234, 284, 314, 332, 375, 433, 468, 538, 600, 607, 634, 671, 734, 777, 793, 850, 904, 924, 930, 941, 971, 1004, 1030, 1050, 1068, 1131, 1144, 1186, 1198, 1215, 1219, 1246, 1261, 1262, 1264, 1271, 1286, 1292, 1367, 1396, 1447, 1459, 1484, 1484, 1492, 1498, 1507, 1520, 1772, 2278, 3062, 3067, 3069, 3073, 3073, 3083, 3124, 3128, 3136, 3148, 3159, 3190, 3692
Zero-point energy: 563.5 kJ/mol
Entropy at 298.15 K (vibrations below 60 cm^-1 counted as 60): 482.5 J/(mol K)
Rotational constants (GHz): 1.640, 0.448, 0.405

26
COC(=O)C[C@@](O)(C#N)C1CCC1
O 1.032 2.509 0.445
C -2.399 -1.389 -1.012
H -2.513 -1.678 -2.053
C -0.113 0.606 -1.812
C -0.349 0.153 -0.415
C -2.639 -2.457 0.079
H 4.684 2.395 0.790
H -1.760 -1.100 1.553
O 2.961 1.377 0.548
H 0.807 -0.264 1.331
H -2.973 -0.486 -0.815
H -0.791 1.853 0.359
H 3.268 3.165 1.562
H -0.279 -1.903 -0.997
H 3.464 3.247 -0.198
C -0.964 -1.238 -0.467
C 0.995 0.105 0.321
H -3.605 -2.463 0.576
C -1.439 -1.873 0.858
O -1.255 1.013 0.230
N 0.099 0.931 -2.902
H 1.682 -0.582 -0.169
C 3.634 2.639 0.685
H -2.420 -3.457 -0.292
C 1.639 1.462 0.436
H -0.766 -2.566 1.360

## COC(=O)C[C@@](O)(C#N)c1ccc([N+](=O)[O-])cc1, C11H10N2O5

Vibrational wavenumbers, cm⁻¹: 22, 35, 45, 56, 69, 104, 130, 146, 161, 183, 203, 219, 272, 304, 318, 349, 382, 417, 428, 452, 492, 528, 533, 598, 608, 638, 653, 667, 710, 736, 771, 783, 854, 864, 879, 893, 935, 970, 990, 1004, 1031, 1036, 1100, 1123, 1134, 1149, 1186, 1200, 1217, 1228, 1250, 1274, 1325, 1346, 1386, 1393, 1431, 1451, 1461, 1485, 1499, 1506, 1536, 1589, 1651, 1658, 1770, 2283, 3067, 3074, 3135, 3162, 3186, 3194, 3226, 3236, 3238, 3662
Zero-point energy: 540.0 kJ/mol
Entropy at 298.15 K (vibrations below 60 cm^-1 counted as 60): 551.3 J/(mol K)
Rotational constants (GHz): 1.090, 0.175, 0.174

28
COC(=O)C[C@@](O)(C#N)c1ccc([N+](=O)[O-])cc1
H 3.959 3.273 2.563
H 0.441 -0.950 2.557
C 3.349 2.445 2.902
H -0.382 -2.639 -0.028
C -1.309 -2.325 -1.939
O -2.832 -0.932 -4.822
O 1.670 0.437 3.022
C -1.112 0.888 1.605
H -2.360 0.678 -3.127
C -0.853 -0.575 -0.347
N -1.761 1.712 2.091
H 1.757 -0.219 0.190
C 1.130 0.528 0.679
H -1.476 1.403 -0.920
C -0.233 -0.129 0.966
O -0.091 -1.245 1.801
H 3.966 1.640 3.291
O -2.329 -2.987 -4.356
H -1.289 -3.359 -2.244
N -2.379 -1.796 -4.087
C -1.415 0.363 -1.212
H 2.646 2.766 3.665
O 2.633 1.997 1.737
C -1.918 -0.029 -2.443
C -1.852 -1.371 -2.783
C 1.821 0.969 1.945
H 1.021 1.374 0.003
C -0.804 -1.918 -0.710

## COC(=O)C[C@@](O)(F)C#N, C5H6FNO3

Vibrational wavenumbers, cm⁻¹: 41, 80, 116, 149, 179, 197, 220, 307, 364, 399, 423, 477, 575, 591, 645, 692, 728, 830, 910, 942, 1032, 1072, 1087, 1186, 1216, 1223, 1271, 1292, 1404, 1459, 1486, 1490, 1499, 1507, 1770, 2307, 3075, 3082, 3154, 3163, 3196, 3612
Zero-point energy: 301.7 kJ/mol
Entropy at 298.15 K (vibrations below 60 cm^-1 counted as 60): 414.8 J/(mol K)
Rotational constants (GHz): 3.205, 0.730, 0.684

16
COC(=O)C[C@@](O)(F)C#N
O -0.503 1.200 -1.242
C 0.490 -0.610 3.048
H -1.161 0.405 -3.046
N 0.318 -0.474 4.181
C -0.237 0.059 -0.624
H 0.553 0.861 -2.996
H 0.449 -2.055 0.268
H -0.204 1.219 1.178
C 0.650 -0.719 1.578
C -0.356 0.187 0.874
O 0.562 -2.032 1.234
F 1.910 -0.223 1.276
C -0.447 1.136 -2.678
O 0.041 -0.972 -1.197
H -0.702 2.132 -3.017
H -1.363 -0.115 1.163

## CO[C@@](O)(C#N)CCC#N, C6H8N2O2

Vibrational wavenumbers, cm⁻¹: 48, 97, 116, 143, 172, 177, 214, 257, 336, 366, 387, 430, 451, 512, 576, 604, 621, 733, 832, 914, 959, 1010, 1072, 1084, 1124, 1191, 1205, 1230, 1253, 1279, 1368, 1373, 1423, 1474, 1481, 1485, 1504, 1521, 2293, 2294, 3044, 3080, 3084, 3128, 3131, 3142, 3172, 3753
Zero-point energy: 365.7 kJ/mol
Entropy at 298.15 K (vibrations below 60 cm^-1 counted as 60): 422.3 J/(mol K)
Rotational constants (GHz): 2.260, 0.946, 0.852

18
CO[C@@](O)(C#N)CCC#N
H -1.502 0.128 -1.025
H -1.151 0.944 2.661
H -1.259 -1.179 1.391
C 0.065 -0.651 -0.196
H 0.391 -0.834 1.911
N -2.597 1.885 0.016
C -0.780 0.926 1.638
H 2.237 1.243 -1.725
O -0.970 -0.670 -1.133
C -1.807 1.491 0.764
C 1.604 0.364 -1.695
N 1.296 -2.985 -0.393
H 0.098 1.565 1.581
C -0.413 -0.509 1.254
H 0.862 0.410 -2.488
H 2.213 -0.533 -1.810
O 0.977 0.380 -0.412
C 0.736 -1.976 -0.339

## CO[C@@](O)(C#N)CCl, C4H6ClNO2

Vibrational wavenumbers, cm⁻¹: 97, 102, 132, 157, 209, 238, 298, 379, 424, 451, 499, 587, 636, 768, 794, 894, 1032, 1057, 1119, 1190, 1211, 1233, 1265, 1312, 1400, 1473, 1482, 1504, 1520, 2292, 3040, 3113, 3123, 3172, 3187, 3751
Zero-point energy: 270.0 kJ/mol
Entropy at 298.15 K (vibrations below 60 cm^-1 counted as 60): 387.7 J/(mol K)
Rotational constants (GHz): 2.658, 1.209, 1.005

14
CO[C@@](O)(C#N)CCl
H 0.825 0.309 -2.708
H 0.275 -1.904 0.635
H -1.503 -0.121 2.013
N 0.881 2.205 1.399
O -0.180 0.059 -0.983
H 1.724 -0.615 -1.480
C -1.506 -0.188 0.930
C 1.067 0.234 -1.654
C 0.494 1.202 0.976
O 0.749 -1.082 0.817
H -2.141 0.575 0.495
Cl -2.162 -1.778 0.489
C -0.081 -0.047 0.397
H 1.556 1.152 -1.324